Deprotonation enthalpies, calculated (isolated molecules, 298.15 K, ±0.5 kcal/mol)

O=[N+]([O-])C1CC(F)CO1:

ion formed,atom,deprotonation enthalpy (kcal/mol)
O=[N+]([O-])[C-]1CC(F)CO1,C,358.4

O=[N+]([O-])C1COC(O)C1:

ion formed,atom,deprotonation enthalpy (kcal/mol)
O=[N+]([O-])[C-]1COC(O)C1,C,348.6
O=[N+]([O-])C1COC([O-])C1,O,352.9